**Isomers (computed, isolated molecules, 298.15 K, from a machine-learned potential, ±1.7 kJ/mol)**

**C9H10S**

isomer	relative enthalpy (kJ/mol)
C=C(C)c1ccc(S)cc1	0
Cc1ccc([C@@H]2CS2)cc1	6
C=Cc1ccccc1SC	18
C=C(C)/C=C/c1cccs1	50
C=C/C(C)=C/c1cccs1	61
C=C(/C=C/C)c1cccs1	65
C=Cc1cscc1C1CC1	112
CS[C@@H]1C=CC2=CC=C[C@@H]21	117
CCC=C=Cc1cccs1	123

**C4H6N6**

isomer	relative enthalpy (kJ/mol)
N#Cc1nnn(CCN)n1	0
CN(C#N)Cc1nnn[nH]1	26
Cc1nn(C#N)nc1NN	82

**C5H8FNO**

isomer	relative enthalpy (kJ/mol)
C=CCC(=O)NCF	0
CC(=O)C/C=N/CF	38
CC#CC[C@@](N)(O)F	74
C[C@@H]1CC(=O)N(F)C1	144

**C19H23N3S2**

isomer	relative enthalpy (kJ/mol)
CN(c1ccc2ccnnc2c1)[C@@]12CC[C@@H]3CCC[C@H]3[C@@H]1CSS2	0
CN(c1ccc2ccnnc2c1)[C@@]12CC[C@@H]3CCC[C@@H]3[C@@H]1CSS2	4
CN(c1ccc2ccnnc2c1)[C@@]12CC[C@@H]3CCC[C@@H]3[C@H]1CSS2	7
CN(c1ccc2ccnnc2c1)[C@@]12CC[C@@H]3CCC[C@H]3[C@H]1CSS2	51